Computed bond dissociation enthalpy by substituent (gas phase, 298.15 K, ±2 kJ/mol):

| substituent | molecule | product | bond dissociation enthalpy (kJ/mol) |
| --- | --- | --- | --- |
| bromo | CN(C)CCCBr | CN(C)[CH]CCBr + [H] | 384.3 |
| benzyl | CN(C)CCCCc1ccccc1 | CN(C)[CH]CCCc1ccccc1 + [H] | 384.5 |
| trifluoromethyl | CN(C)CCCC(F)(F)F | CN(C)[CH]CCC(F)(F)F + [H] | 386.8 |
| cyano | CN(C)CCCC#N | CN(C)[CH]CCC#N + [H] | 387.1 |
| acetyl | CC(=O)CCCN(C)C | CC(=O)CC[CH]N(C)C + [H] | 389.7 |

| substituent | molecule | product | bond dissociation enthalpy (kJ/mol) |
| --- | --- | --- | --- |
| formyl | CC(C)(C)CCCCCC=O | CC(C)(C)CCCC[CH]C=O + [H] | 378.7 |
| dimethylamino | CN(C)CCCCCC(C)(C)C | CN(C)[CH]CCCCC(C)(C)C + [H] | 385.0 |
| methoxycarbonyl | COC(=O)CCCCCC(C)(C)C | COC(=O)[CH]CCCCC(C)(C)C + [H] | 393.2 |
| fluoro | CC(C)(C)CCCCCF | CC(C)(C)CCCC[CH]F + [H] | 413.3 |
| isopropyl | CC(C)CCCCCC(C)(C)C | CC(C)[CH]CCCCC(C)(C)C + [H] | 415.2 |

| substituent | molecule | product | bond dissociation enthalpy (kJ/mol) |
| --- | --- | --- | --- |
| phenyl | O=C(O)c1cc(-c2ccccc2)on1 | O=C(O)c1[c]c(-c2ccccc2)on1 + [H] | 514.8 |
| cyclopropyl | O=C(O)c1cc(C2CC2)on1 | O=C(O)c1[c]c(C2CC2)on1 + [H] | 516.3 |
| cyanomethyl | N#CCc1cc(C(=O)O)no1 | N#CCc1[c]c(C(=O)O)no1 + [H] | 516.4 |
| amino | Nc1cc(C(=O)O)no1 | Nc1[c]c(C(=O)O)no1 + [H] | 518.1 |
| bromo | O=C(O)c1cc(Br)on1 | O=C(O)c1[c]c(Br)on1 + [H] | 518.6 |